# Calculated enthalpies of isomers of C6H14OSi (gas phase, 298.15 K, machine-learned potential, ±0.8 kJ/mol)

isomer: ΔH relative to the lowest isomer listed (kJ/mol)
- C/C=C\O[Si](C)(C)C: 0
- C/C=C/O[Si](C)(C)C: 4